# Calculated acidities (isolated molecules, 298.15 K, from a machine-learned potential, ±2 kJ/mol)

## CC(=O)Cc1ccno1

ion formed           atom  deprotonation enthalpy (kJ/mol)
CC(=O)[CH-]c1ccno1   C     1422
[CH2-]C(=O)Cc1ccno1  C     1490

## CC(=O)Cc1ccon1

ion formed           atom  deprotonation enthalpy (kJ/mol)
CC(=O)[CH-]c1ccon1   C     1465
[CH2-]C(=O)Cc1ccon1  C     1498

## CC(=O)Oc1ccno1

ion formed           atom  deprotonation enthalpy (kJ/mol)
[CH2-]C(=O)Oc1ccno1  C     1471

## CC(=O)Oc1ccon1

ion formed           atom  deprotonation enthalpy (kJ/mol)
[CH2-]C(=O)Oc1ccon1  C     1490

## CC(=O)c1cc(O)on1

ion formed             atom  deprotonation enthalpy (kJ/mol)
CC(=O)c1cc([O-])on1    O     1349
[CH2-]C(=O)c1cc(O)on1  C     1502

## CC(=O)c1cc(S)on1

ion formed             atom  deprotonation enthalpy (kJ/mol)
CC(=O)c1cc([S-])on1    S     1343
[CH2-]C(=O)c1cc(S)on1  C     1490

## CC(=O)c1ccon1

ion formed          atom  deprotonation enthalpy (kJ/mol)
[CH2-]C(=O)c1ccon1  C     1501

## CC(C)c1cc(O)no1

ion formed          atom  deprotonation enthalpy (kJ/mol)
CC(C)c1cc([O-])no1  O     1448